Deprotonation enthalpies, calculated (gas phase, 298.15 K, ±0.5 kcal/mol):

N#CC1CCNCS1

| ion formed | atom | deprotonation enthalpy (kcal/mol) |
| --- | --- | --- |
| N#C[C-]1CCNCS1 | C | 360.1 |

CN(CN)C(=O)CCN

| ion formed | atom | deprotonation enthalpy (kcal/mol) |
| --- | --- | --- |
| CN(CN)C(=O)[CH-]CN | C | 369.3 |
| CN(C[NH-])C(=O)CCN | N | 378.9 |
| CN(CN)C(=O)CC[NH-] | N | 382.0 |